## Reaction enthalpies from bond strengths (calculated, isolated molecules, 298.15 K, bond dissociation enthalpies in kJ/mol, ±2 kJ/mol)

C#Cc1cccc2ccc(F)cc12 + F -> FF + C#Cc1cccc2ccccc12: ΔH 467.6 kJ/mol
  broken: F-C in C#Cc1cccc2ccc(F)cc12 529.4, F-H in F 570.3
  formed: F-F in FF 160.4, C-H in C#Cc1cccc2ccccc12 471.7